Electron affinities of radicals (calculated, isolated molecules, 298.15 K, machine-learned potential, ±0.5 kcal/mol):

radical: anion | electron affinity (kcal/mol)
[O]C(=O)C1COOC1: O=C([O-])C1COOC1 | 88.9
O=C(O)[C]1COOC1: O=C(O)[C-]1COOC1 | 47.7
[C]#CCC1OCOO1: [C-]#CCC1OCOO1 | 71.7